Dissociation curves (calculated, isolated molecules, molecules kept rigid in the shapes that they have in contact, zero with the same shapes far apart, machine-learned potential, ±0.4 kJ/mol)

NC(N)=[NH2+] (guanidinium) and CCO (ethanol), H···O:

distance (Å)  energy (kJ/mol)
1.54          -65.8
1.74          -84.7
1.94          -89.1
2.14          -86.4
2.34          -80.4
2.64          -69.2
2.94          -58.2
3.44          -42.9
3.94          -32.1
4.94          -19.4
5.94          -12.8
7.94          -6.7

CC(F)F and CC#N (acetonitrile), C···N:

distance (Å)  energy (kJ/mol)
2.92          -9.7
3.12          -17.1
3.32          -18.8
3.52          -17.9
3.72          -16.0
4.02          -12.8
4.32          -10.1
4.82          -6.8
5.32          -4.7
6.32          -2.5
7.32          -1.5
9.32          -0.7

N#N (nitrogen) and S=C=S (carbon disulfide), N···S:

distance (Å)  energy (kJ/mol)
3.29          -1.1
3.49          -3.4
3.69          -3.9
3.89          -3.6
4.09          -3.2
4.39          -2.4
4.69          -1.7
5.19          -1.0
5.69          -0.6
6.69          -0.2
7.69          -0.1
9.69          0.0